Molecules relaxed and distorted: computed positions (Å); atoms in the order of the SMILES, hydrogens last

COC(CF)(CC(=O)O)OC

Relaxed:
atom	x (Å)	y (Å)	z (Å)
C1	1.406	-0.748	1.761
O2	1.089	-0.245	0.471
C3	-0.280	-0.050	0.223
C4	-0.921	0.836	1.284
F5	-2.153	1.276	0.830
C6	-0.355	0.552	-1.173
C7	0.333	1.881	-1.331
O8	0.597	2.675	-0.469
O9	0.604	2.114	-2.632
O10	-0.996	-1.259	0.294
C11	-0.605	-2.267	-0.625
H12	0.775	-1.599	2.018
H13	1.304	0.025	2.526
H14	2.443	-1.063	1.718
H15	-0.295	1.703	1.470
H16	-1.089	0.255	2.188
H17	0.092	-0.137	-1.886
H18	-1.401	0.685	-1.447
H19	1.000	2.994	-2.670
H20	-1.006	-3.200	-0.240
H21	-1.021	-2.089	-1.617
H22	0.480	-2.341	-0.693

88.3 kJ/mol higher:
atom	x (Å)	y (Å)	z (Å)
C1	1.442	-0.719	1.750
O2	1.111	-0.265	0.512
C3	-0.280	-0.038	0.192
C4	-0.854	0.832	1.260
F5	-2.194	1.302	0.799
C6	-0.352	0.590	-1.180
C7	0.327	1.945	-1.307
O8	0.612	2.627	-0.411
O9	0.611	2.114	-2.580
O10	-0.963	-1.207	0.341
C11	-0.613	-2.302	-0.579
H12	0.814	-1.618	2.035
H13	1.304	0.052	2.501
H14	2.506	-1.031	1.751
H15	-0.242	1.758	1.467
H16	-1.113	0.282	2.138
H17	0.150	-0.110	-1.916
H18	-1.377	0.704	-1.465
H19	0.959	2.963	-2.621
H20	-1.071	-3.186	-0.192
H21	-1.017	-2.104	-1.626
H22	0.548	-2.302	-0.642

O=C(Cc1ccc([N+](=O)[O-])cc1)C[C@H]1CO1

Relaxed:
atom	x (Å)	y (Å)	z (Å)
O1	1.602	2.966	0.034
C2	0.740	2.151	0.274
C3	0.979	1.006	1.245
C4	0.964	-0.316	0.522
C5	-0.133	-1.174	0.618
C6	-0.153	-2.378	-0.074
C7	0.937	-2.704	-0.865
N8	0.922	-3.974	-1.601
O9	1.883	-4.228	-2.313
O10	-0.051	-4.700	-1.459
C11	2.041	-1.873	-0.987
C12	2.045	-0.676	-0.285
C13	-0.627	2.228	-0.379
C14	-1.704	2.541	0.625
C15	-3.051	1.994	0.488
O16	-2.138	1.451	1.448
H17	1.945	1.179	1.717
H18	0.196	1.015	2.003
H19	-0.977	-0.887	1.231
H20	-0.988	-3.056	-0.009
H21	2.866	-2.169	-1.614
H22	2.896	-0.013	-0.365
H23	-0.858	1.271	-0.849
H24	-0.590	3.005	-1.140
H25	-1.590	3.473	1.170
H26	-3.266	1.344	-0.351
H27	-3.892	2.525	0.912

155.7 kJ/mol higher:
atom	x (Å)	y (Å)	z (Å)
O1	1.602	2.966	0.034
C2	0.740	2.151	0.274
C3	0.979	1.006	1.245
C4	0.964	-0.316	0.522
C5	-0.133	-1.174	0.618
C6	-0.153	-2.378	-0.074
C7	0.937	-2.704	-0.865
N8	0.922	-3.974	-1.601
O9	1.883	-4.228	-2.313
O10	-0.051	-4.700	-1.459
C11	2.041	-1.873	-0.987
C12	2.045	-0.676	-0.285
C13	-0.627	2.228	-0.379
C14	-1.704	2.541	0.625
C15	-3.051	1.994	0.488
O16	-1.864	1.287	1.737
H17	1.945	1.179	1.717
H18	0.196	1.015	2.003
H19	-0.977	-0.887	1.231
H20	-0.988	-3.056	-0.009
H21	2.866	-2.169	-1.614
H22	2.896	-0.013	-0.365
H23	-0.858	1.271	-0.849
H24	-0.590	3.005	-1.140
H25	-1.590	3.473	1.170
H26	-3.266	1.344	-0.351
H27	-3.892	2.525	0.912

Nc1ccc(/C=C/OCC2CC2)cc1

935.7 kJ/mol higher:
atom	x (Å)	y (Å)	z (Å)
N1	-5.250	2.275	1.397
C2	-3.966	1.669	1.092
C3	-2.937	1.748	1.819
C4	-1.616	1.262	1.591
C5	-1.377	0.731	0.391
C6	0.050	0.249	-0.043
C7	0.499	0.010	-1.243
O8	1.467	-0.384	-1.554
C9	2.578	-0.853	-0.566
C10	3.695	-1.310	-1.096
C11	4.414	-2.272	-0.283
C12	3.732	-2.794	-1.412
C13	-2.430	0.759	-0.576
C14	-3.591	1.093	-0.117
H15	-5.958	2.468	0.525
H16	-5.253	3.128	2.031
H17	-2.833	2.384	2.937
H18	-0.932	1.492	2.304
H19	0.505	0.139	0.736
H20	-0.322	0.257	-1.873
H21	2.623	0.162	0.164
H22	1.955	-1.500	0.305
H23	4.328	-0.807	-1.585
H24	5.563	-2.205	-0.280
H25	4.069	-2.616	0.855
H26	2.795	-3.305	-1.270
H27	4.448	-3.135	-2.159
H28	-2.197	0.037	-1.624
H29	-4.425	1.000	-1.009

Relaxed:
atom	x (Å)	y (Å)	z (Å)
N1	-5.231	2.255	1.336
C2	-3.950	1.800	1.005
C3	-2.897	1.905	1.912
C4	-1.645	1.392	1.600
C5	-1.392	0.761	0.380
C6	-0.046	0.252	0.094
C7	0.420	0.042	-1.145
O8	1.633	-0.442	-1.499
C9	2.508	-0.782	-0.433
C10	3.765	-1.342	-1.010
C11	4.535	-2.335	-0.185
C12	3.788	-2.787	-1.409
C13	-2.462	0.644	-0.513
C14	-3.714	1.157	-0.212
H15	-5.794	2.503	0.539
H16	-5.236	2.995	2.019
H17	-3.060	2.384	2.869
H18	-0.842	1.492	2.319
H19	0.587	0.072	0.952
H20	-0.169	0.260	-2.024
H21	2.710	0.111	0.168
H22	2.025	-1.525	0.212
H23	4.339	-0.656	-1.615
H24	5.612	-2.299	-0.230
H25	4.130	-2.604	0.779
H26	2.878	-3.351	-1.262
H27	4.361	-3.064	-2.279
H28	-2.326	0.123	-1.452
H29	-4.528	1.041	-0.917

C=C[C@H](S)O/C=C/Br

Relaxed:
atom	x (Å)	y (Å)	z (Å)
C1	-2.446	0.867	1.076
C2	-1.326	1.067	0.388
C3	-0.335	0.017	-0.020
S4	-0.449	-1.547	0.886
O5	0.940	0.632	0.093
C6	1.973	0.092	-0.602
C7	1.956	-1.004	-1.358
Br8	3.519	-1.530	-2.265
H9	-3.108	1.693	1.288
H10	-2.727	-0.114	1.431
H11	-1.066	2.058	0.037
H12	-0.501	-0.259	-1.067
H13	-0.422	-0.984	2.099
H14	2.869	0.680	-0.480
H15	1.123	-1.668	-1.504

34.2 kJ/mol higher:
atom	x (Å)	y (Å)	z (Å)
C1	-2.446	0.867	1.076
C2	-1.353	0.968	0.423
C3	-0.335	0.017	-0.020
S4	-0.449	-1.547	0.886
O5	0.940	0.632	0.093
C6	1.973	0.092	-0.602
C7	1.956	-1.004	-1.358
Br8	3.519	-1.530	-2.265
H9	-3.108	1.693	1.288
H10	-2.727	-0.114	1.431
H11	-1.066	2.058	0.037
H12	-0.501	-0.259	-1.067
H13	-0.422	-0.984	2.099
H14	2.869	0.680	-0.480
H15	1.123	-1.668	-1.504